# Conformers (computed, gas phase, atoms numbered as in the SMILES, hydrogens last, from a machine-learned potential, ±0.4 kJ/mol)

## CN(/C=C/CF)CCc1ccccc1

| conformer | shape | ΔE (kJ/mol) |
| --- | --- | --- |
| 1 | C1-N2-C3-C4 8°; C3-C4-C5-F6 108°; C1-N2-C7-C8 70°; N2-C7-C8-C9 68°; C7-C8-C9-C10 83° | 0.0 |
| 2 | C1-N2-C3-C4 4°; C3-C4-C5-F6 107°; C1-N2-C7-C8 89°; N2-C7-C8-C9 -56°; C7-C8-C9-C10 100° | 0.1 |
| 3 | C1-N2-C3-C4 8°; C3-C4-C5-F6 110°; C1-N2-C7-C8 69°; N2-C7-C8-C9 -180°; C7-C8-C9-C10 -87° | 1.9 |
| 4 | C1-N2-C3-C4 -173°; C3-C4-C5-F6 -108°; C1-N2-C7-C8 95°; N2-C7-C8-C9 -54°; C7-C8-C9-C10 -79° | 2.1 |
| 5 | C1-N2-C3-C4 160°; C3-C4-C5-F6 109°; C1-N2-C7-C8 -75°; N2-C7-C8-C9 -179°; C7-C8-C9-C10 -85° | 4.2 |

## O=C(Cn1cc(F)cn1)[C@@H]1CCCNCO1

| conformer | shape | ΔE (kJ/mol) |
| --- | --- | --- |
| 1 | O1-C2-C3-N4 -144°; C2-C3-N4-C5 -106°; O1-C2-C10-C11 -2° | 0.0 |
| 2 | O1-C2-C3-N4 144°; C2-C3-N4-C5 -75°; O1-C2-C10-C11 106° | 0.2 |
| 3 | O1-C2-C3-N4 4°; C2-C3-N4-C5 -70°; O1-C2-C10-C11 -44° | 1.9 |
| 4 | O1-C2-C3-N4 -5°; C2-C3-N4-C5 59°; O1-C2-C10-C11 -52° | 4.2 |
| 5 | O1-C2-C3-N4 -71°; C2-C3-N4-C5 93°; O1-C2-C10-C11 9° | 5.7 |

## CC(C)(C)[C@@H]1C[C@@H](S(C)(=O)=O)CO1

| conformer | shape | ΔE (kJ/mol) |
| --- | --- | --- |
| 1 | C1-C2-C5-C6 -177°; C6-C7-S8-C9 -72° | 0.0 |
| 2 | C1-C2-C5-C6 -58°; C6-C7-S8-C9 176° | 0.3 |
| 3 | C1-C2-C5-C6 -58°; C6-C7-S8-C9 59° | 1.1 |
| 4 | C1-C2-C5-C6 -60°; C6-C7-S8-C9 54° | 4.7 |

## COCC[C@@]1(CO)N[C@@H](O)[C@@H](C(N)=O)[C@H](Sc2nnns2)[C@]1(S)Cl

| conformer | shape | ΔE (kJ/mol) |
| --- | --- | --- |
| 1 | C1-O2-C3-C4 -179°; O2-C3-C4-C5 -54°; C3-C4-C5-C6 -44°; C4-C5-C6-O7 -49°; C5-C6-O7-H34 -69°; C4 on C5 axial; C6 on C5 equatorial; O10 on C9 axial; C12 on C11 equatorial; S16 on C15 equatorial; S23 on C22 equatorial; Cl24 on C22 axial; hydrogen bond N8-H···O2 2.09 Å; hydrogen bond O10-H···O14 1.88 Å | 0.0 |
| 2 | C1-O2-C3-C4 73°; O2-C3-C4-C5 174°; C3-C4-C5-C6 30°; C4-C5-C6-O7 59°; C5-C6-O7-H34 161°; C4 on C5 axial; C6 on C5 equatorial; O10 on C9 axial; C12 on C11 equatorial; S16 on C15 equatorial; S23 on C22 equatorial; Cl24 on C22 axial; hydrogen bond O10-H···O14 1.91 Å | 3.4 |
| 3 | C1-O2-C3-C4 174°; O2-C3-C4-C5 -77°; C3-C4-C5-C6 -168°; C4-C5-C6-O7 -63°; C5-C6-O7-H34 -70° | 7.1 |
| 4 | C1-O2-C3-C4 -178°; O2-C3-C4-C5 -53°; C3-C4-C5-C6 -46°; C4-C5-C6-O7 -175°; C5-C6-O7-H34 84°; hydrogen bond N8-H···O2 2.11 Å; hydrogen bond O10-H···O14 1.76 Å; hydrogen bond N13-H···N18 2.00 Å | 11.9 |
| 5 | C1-O2-C3-C4 80°; O2-C3-C4-C5 178°; C3-C4-C5-C6 31°; C4-C5-C6-O7 59°; C5-C6-O7-H34 164°; C4 on C5 axial; C6 on C5 equatorial; O10 on C9 axial; C12 on C11 equatorial; S16 on C15 equatorial; S23 on C22 equatorial; Cl24 on C22 axial; hydrogen bond N13-H···O10 2.16 Å | 12.0 |

## CP(C)[C@@H]1NC(=O)[C@@H]1[N+](=O)[O-]

| conformer | shape | ΔE (kJ/mol) |
| --- | --- | --- |
| 1 | C1-P2-C4-N5 15°; C6-C8-N9-O10 -48° | 0.0 |
| 2 | C1-P2-C4-N5 -68°; C6-C8-N9-O10 176° | 2.2 |
| 3 | C1-P2-C4-N5 73°; C6-C8-N9-O10 -5° | 5.1 |

## COCC[C@@H](N=O)SC

| conformer | shape | ΔE (kJ/mol) |
| --- | --- | --- |
| 1 | C1-O2-C3-C4 179°; O2-C3-C4-C5 -58°; C3-C4-C5-N6 178°; C4-C5-N6-O7 -141°; C4-C5-S8-C9 169° | 0.0 |
| 2 | C1-O2-C3-C4 178°; O2-C3-C4-C5 -59°; C3-C4-C5-N6 176°; C4-C5-N6-O7 24°; C4-C5-S8-C9 -55° | 2.4 |
| 3 | C1-O2-C3-C4 180°; O2-C3-C4-C5 57°; C3-C4-C5-N6 67°; C4-C5-N6-O7 25°; C4-C5-S8-C9 -56° | 3.9 |
| 4 | C1-O2-C3-C4 73°; O2-C3-C4-C5 58°; C3-C4-C5-N6 68°; C4-C5-N6-O7 -143°; C4-C5-S8-C9 171° | 5.2 |
| 5 | C1-O2-C3-C4 -177°; O2-C3-C4-C5 -173°; C3-C4-C5-N6 180°; C4-C5-N6-O7 -140°; C4-C5-S8-C9 172° | 5.6 |